Molecules relaxed and distorted: computed positions (nm); atoms in the order of the SMILES, hydrogens last

## C=C[C@@H](CC)C[C@@H](C=C)OC(F)(F)F

35.9 kJ/mol higher:
atom x y z
C1 -0.1091 -0.2171 -0.0690
C2 -0.0156 -0.1284 -0.1028
C3 0.0821 -0.0655 -0.0080
C4 0.2260 -0.1036 -0.0445
C5 0.2540 -0.2525 -0.0309
C6 0.0673 0.0868 -0.0091
C7 -0.0701 0.1346 0.0352
C8 -0.0990 0.1060 0.1789
C9 -0.1971 0.0256 0.2191
O10 -0.0727 0.2795 0.0191
C11 -0.1563 0.3246 -0.0741
F12 -0.1285 0.2766 -0.1964
F13 -0.1475 0.4564 -0.0788
F14 -0.2841 0.2922 -0.0497
H15 -0.1201 -0.2499 0.0336
H16 -0.1764 -0.2590 -0.1422
H17 -0.0071 -0.0973 -0.2068
H18 0.0610 -0.1025 0.0927
H19 0.2462 -0.0709 -0.1469
H20 0.2940 -0.0473 0.0199
H21 0.3452 -0.2725 -0.0525
H22 0.2355 -0.2860 0.0712
H23 0.1899 -0.3108 -0.0969
H24 0.1424 0.1318 0.0563
H25 0.0855 0.1246 -0.1100
H26 -0.1476 0.0904 -0.0274
H27 -0.0336 0.1542 0.2507
H28 -0.2139 0.0057 0.3239
H29 -0.2629 -0.0224 0.1478

Relaxed:
atom x y z
C1 -0.1091 -0.2171 -0.0690
C2 -0.0156 -0.1284 -0.1028
C3 0.0821 -0.0655 -0.0080
C4 0.2260 -0.1036 -0.0445
C5 0.2540 -0.2525 -0.0309
C6 0.0673 0.0868 -0.0091
C7 -0.0701 0.1346 0.0352
C8 -0.0990 0.1060 0.1789
C9 -0.1971 0.0256 0.2191
O10 -0.0727 0.2795 0.0191
C11 -0.1563 0.3246 -0.0741
F12 -0.1285 0.2766 -0.1964
F13 -0.1475 0.4564 -0.0788
F14 -0.2841 0.2922 -0.0497
H15 -0.1201 -0.2499 0.0336
H16 -0.1764 -0.2590 -0.1422
H17 -0.0071 -0.0973 -0.2068
H18 0.0610 -0.1025 0.0927
H19 0.2462 -0.0709 -0.1469
H20 0.2940 -0.0473 0.0199
H21 0.3576 -0.2753 -0.0554
H22 0.2355 -0.2860 0.0712
H23 0.1899 -0.3108 -0.0969
H24 0.1424 0.1318 0.0563
H25 0.0855 0.1246 -0.1100
H26 -0.1476 0.0904 -0.0274
H27 -0.0336 0.1542 0.2507
H28 -0.2139 0.0057 0.3239
H29 -0.2629 -0.0224 0.1478

## O=CC[C@@H](CC(=O)O)C[C@@H]1CO1

414.1 kJ/mol higher:
atom x y z
O1 -0.0049 -0.2524 0.1765
C2 0.0485 -0.1449 0.2016
C3 0.0256 -0.0219 0.1491
C4 -0.0730 -0.0128 0.0184
C5 -0.1071 0.1115 -0.0366
C6 -0.2044 0.1945 0.0671
O7 -0.2560 0.1318 0.1632
O8 -0.2135 0.3189 0.0146
C9 -0.0086 -0.0892 -0.0898
C10 0.1239 -0.0360 -0.1442
C11 0.2440 -0.1307 -0.1893
O12 0.2498 -0.0710 -0.0633
H13 0.0997 -0.1404 0.2881
H14 -0.0314 0.0499 0.2276
H15 0.1055 0.0367 0.1272
H16 -0.1694 -0.0726 0.0425
H17 -0.0062 0.1842 -0.0421
H18 -0.1522 0.1170 -0.1203
H19 -0.2767 0.3630 0.0847
H20 -0.0706 -0.1152 -0.1724
H21 0.0072 -0.1928 -0.0544
H22 0.1197 0.0610 -0.1736
H23 0.2202 -0.2417 -0.1676
H24 0.3098 -0.0911 -0.2504

Relaxed:
atom x y z
O1 -0.0102 -0.2467 0.1764
C2 0.0430 -0.1427 0.2072
C3 0.0160 -0.0101 0.1422
C4 -0.0695 -0.0175 0.0162
C5 -0.1059 0.1224 -0.0321
C6 -0.2010 0.1952 0.0589
O7 -0.2551 0.1498 0.1563
O8 -0.2214 0.3219 0.0171
C9 -0.0015 -0.0975 -0.0955
C10 0.1313 -0.0427 -0.1388
C11 0.2398 -0.1311 -0.1810
O12 0.2424 -0.0697 -0.0518
H13 0.1158 -0.1400 0.2903
H14 -0.0341 0.0508 0.2182
H15 0.1125 0.0374 0.1228
H16 -0.1619 -0.0694 0.0420
H17 -0.0176 0.1855 -0.0446
H18 -0.1539 0.1183 -0.1302
H19 -0.2843 0.3610 0.0790
H20 -0.0676 -0.1000 -0.1826
H21 0.0124 -0.2002 -0.0622
H22 0.1326 0.0584 -0.1784
H23 0.2232 -0.2381 -0.1799
H24 0.3149 -0.0950 -0.2499